Computed bond strengths (gas phase, 298.15 K, ±0.02 eV)

CC(=O)CC(C)CCl:

bond	radicals formed	bond dissociation enthalpy (eV)
C-C	methyl radical, [CH3] + CC(CCl)C[C]=O	3.697
C-C	acetyl radical, C[C]=O + [CH2]C(C)CCl	3.680
C-C	[CH2]C(C)=O + C[CH]CCl	3.581
C-C	CC(=O)C[CH]CCl + methyl radical, [CH3]	3.855
C-C	C[CH]CC(C)=O + [CH2]Cl	3.843
C-Cl	[CH2]C(C)CC(C)=O + chlorine atom, [Cl]	3.740
C-H	[CH2]C(=O)CC(C)CCl + hydrogen atom, [H]	4.234
C-H	CC(=O)[CH]C(C)CCl + hydrogen atom, [H]	4.038
C-H	C[C](CCl)CC(C)=O + hydrogen atom, [H]	4.197
C-H	[CH2]C(CCl)CC(C)=O + hydrogen atom, [H]	4.433
C-H	CC(=O)CC(C)[CH]Cl + hydrogen atom, [H]	4.267

CN=CC(C)(C)C:

bond	radicals formed	bond dissociation enthalpy (eV)
C-N	methyl radical, [CH3] + CC(C)(C)C=[N]	3.205
C-C	[CH]=NC + tert-butyl radical, C[C](C)C	3.787
C-C	CN=C[C](C)C + methyl radical, [CH3]	3.235
C-H	[CH2]N=CC(C)(C)C + hydrogen atom, [H]	3.884
C-H	CN=[C]C(C)(C)C + hydrogen atom, [H]	4.201
C-H	[CH2]C(C)(C)C=NC + hydrogen atom, [H]	4.432